Conformers (computed, isolated molecules, atoms numbered as in the SMILES, hydrogens last, ±0.1 kcal/mol)

**C1=C[C@H](Cc2ccccc2)[C@H](c2cccs2)CC1**

| conformer | shape | relative energy (kcal/mol) |
| --- | --- | --- |
| 1 | C2-C3-C4-C5 179°; C3-C4-C5-C6 -69°; C3-C11-C12-C13 -38° | 0.00 |
| 2 | C2-C3-C4-C5 176°; C3-C4-C5-C6 108°; C3-C11-C12-C13 -39° | 0.00 |
| 3 | C2-C3-C4-C5 60°; C3-C4-C5-C6 -99°; C3-C11-C12-C13 -112° | 0.21 |
| 4 | C2-C3-C4-C5 63°; C3-C4-C5-C6 -99°; C3-C11-C12-C13 -117° | 0.21 |
| 5 | C2-C3-C4-C5 -68°; C3-C4-C5-C6 72°; C3-C11-C12-C13 -119° | 1.14 |

**C1=C[C@H](Cc2ccccc2)[C@@H](c2cccs2)CC1**

| conformer | shape | relative energy (kcal/mol) |
| --- | --- | --- |
| 1 | C2-C3-C4-C5 66°; C3-C4-C5-C6 -107°; C3-C11-C12-C13 -123° | 0.00 |
| 2 | C2-C3-C4-C5 -69°; C3-C4-C5-C6 -102°; C3-C11-C12-C13 -130° | 0.24 |
| 3 | C2-C3-C4-C5 -68°; C3-C4-C5-C6 -98°; C3-C11-C12-C13 41° | 0.82 |
| 4 | C2-C3-C4-C5 -63°; C3-C4-C5-C6 83°; C3-C11-C12-C13 51° | 0.88 |